Bond dissociation enthalpies, calculated (isolated molecules, 298.15 K, ±0.5 kcal/mol)

NNCc1ccsc1

bond: radicals formed | bond dissociation enthalpy (kcal/mol)
C-H: NNCc1[c]scc1 + [H] | 117.8
C-H: NNCc1c[c]sc1 + [H] | 117.5
C-H: NNCc1[c]csc1 + [H] | 115.4
C-C: [CH2]NN + [c]1ccsc1 | 98.6
C-H: NN[CH]c1ccsc1 + [H] | 84.6
N-H: [NH]NCc1ccsc1 + [H] | 81.8
N-H: N[N]Cc1ccsc1 + [H] | 79.5
N-N: [NH2] + [NH]Cc1ccsc1 | 66.0
C-N: [NH]N + [CH2]c1ccsc1 | 55.7

O=CC1CCCC1F

C-F: O=CC1[CH]CCC1 + [F] | 111.9
C-H: O=CC1CCC[C]1F + [H] | 97.9
C-H: O=CC1CC[CH]C1F + [H] | 97.7
C-H: O=CC1C[CH]CC1F + [H] | 97.0
C-H: O=CC1[CH]CCC1F + [H] | 96.6
C-H: O=[C]C1CCCC1F + [H] | 89.4
C-H: O=C[C]1CCCC1F + [H] | 88.4
C-C: [CH]=O + FC1[CH]CCC1 | 80.3